Bonds broken and formed, calculated (isolated molecules, 298.15 K, bond dissociation enthalpies in kcal/mol, ±0.6 kcal/mol)

Nc1ccc(C#CCC(=O)O)cc1 + BrBr -> Nc1ccc(Br)cc1 + O=C(O)CC#CBr; broken C-C in Nc1ccc(C#CCC(=O)O)cc1 142.0, Br-Br in BrBr 46.0; formed C-Br in Nc1ccc(Br)cc1 83.0, C-Br in O=C(O)CC#CBr 96.1; ΔH 188.0 - 179.1 = 8.9 kcal/mol